## Electron affinities of radicals, calculated (gas phase, 298.15 K, ±0.02 eV)

radical: anion | electron affinity (eV)
- CC(Br)=C[CH]C(=O)O: CC(Br)=C[CH-]C(=O)O | 2.027
- CC(Br)=CCC([O])=O: CC(Br)=CCC(=O)[O-] | 3.637
- CC[CH]C(=O)OO: CC[CH-]C(=O)OO | 2.087
- CCCC(=O)O[O]: CCCC(=O)O[O-] | 2.409
- NCB([O])O: NCB([O-])O | 2.896
- [O]CCc1ccnnc1: [O-]CCc1ccnnc1 | 2.540